Bonds broken and formed (calculated, isolated molecules, 298.15 K, bond dissociation enthalpies in kJ/mol, ±2 kJ/mol)

CC(=O)CC(=O)OCCCO + hydrogen, [H][H] -> acetone, CC(C)=O + O=COCCCO; broken C-C in CC(=O)CC(=O)OCCCO 358.5, H-H in hydrogen, [H][H] 435.4; formed C-H in acetone, CC(C)=O 403.2, C-H in O=COCCCO 417.7; ΔH 793.9 - 820.9 = -27.0 kJ/mol

CSc1cccc(S(=O)(=O)NCC(N)=O)c1 + chlorine, ClCl -> hydrogen chloride, Cl + NC(=O)CNS(=O)(=O)c1cccc(SCCl)c1; broken H-C in CSc1cccc(S(=O)(=O)NCC(N)=O)c1 398.0, Cl-Cl in chlorine, ClCl 242.0; formed H-Cl in hydrogen chloride, Cl 431.1, C-Cl in NC(=O)CNS(=O)(=O)c1cccc(SCCl)c1 314.1; ΔH 640.0 - 745.2 = -105.2 kJ/mol